## Conformers (calculated, gas phase, atoms numbered as in the SMILES, hydrogens last, ±0.1 kcal/mol)

### Oc1cccc2cc(F)[nH]c12

{"conformer": "1", "shape": "H12-O1-C2-C3 2°", "energy_above_the_lowest_kcal_per_mol": 0.00}
{"conformer": "2", "shape": "H12-O1-C2-C3 179°", "energy_above_the_lowest_kcal_per_mol": 3.95}

### Nc1ccc(COC(=O)/C=C/c2ccco2)cc1

{"conformer": "1", "shape": "H19-N1-C2-C3 157°; C4-C5-C6-O7 -84°; C5-C6-O7-C8 -85°; C6-O7-C8-O9 -2°; O7-C8-C10-C11 180°", "energy_above_the_lowest_kcal_per_mol": 0.00}
{"conformer": "2", "shape": "H19-N1-C2-C3 157°; C4-C5-C6-O7 94°; C5-C6-O7-C8 -87°; C6-O7-C8-O9 -3°; O7-C8-C10-C11 178°", "energy_above_the_lowest_kcal_per_mol": 0.06}
{"conformer": "3", "shape": "H19-N1-C2-C3 -157°; C4-C5-C6-O7 89°; C5-C6-O7-C8 180°; C6-O7-C8-O9 0°; O7-C8-C10-C11 -180°", "energy_above_the_lowest_kcal_per_mol": 0.65}
{"conformer": "4", "shape": "H19-N1-C2-C3 26°; C4-C5-C6-O7 -99°; C5-C6-O7-C8 175°; C6-O7-C8-O9 0°; O7-C8-C10-C11 178°", "energy_above_the_lowest_kcal_per_mol": 0.71}

### Nc1ccc(COC(=O)/C=C\c2ccco2)cc1

{"conformer": "1", "shape": "H19-N1-C2-C3 26°; C4-C5-C6-O7 -82°; C5-C6-O7-C8 -85°; C6-O7-C8-O9 -2°; O7-C8-C10-C11 178°", "energy_above_the_lowest_kcal_per_mol": 0.00}
{"conformer": "2", "shape": "H19-N1-C2-C3 157°; C4-C5-C6-O7 85°; C5-C6-O7-C8 86°; C6-O7-C8-O9 3°; O7-C8-C10-C11 -178°", "energy_above_the_lowest_kcal_per_mol": 0.06}
{"conformer": "3", "shape": "H19-N1-C2-C3 157°; C4-C5-C6-O7 -87°; C5-C6-O7-C8 88°; C6-O7-C8-O9 5°; O7-C8-C10-C11 66°", "energy_above_the_lowest_kcal_per_mol": 1.83}
{"conformer": "4", "shape": "H19-N1-C2-C3 -158°; C4-C5-C6-O7 -80°; C5-C6-O7-C8 -86°; C6-O7-C8-O9 -5°; O7-C8-C10-C11 -64°", "energy_above_the_lowest_kcal_per_mol": 2.06}
{"conformer": "5", "shape": "H19-N1-C2-C3 157°; C4-C5-C6-O7 -89°; C5-C6-O7-C8 -90°; C6-O7-C8-O9 -5°; O7-C8-C10-C11 -46°", "energy_above_the_lowest_kcal_per_mol": 2.19}

### C[S@](=O)c1ccc(CC(=O)O)s1

{"conformer": "1", "shape": "C1-S2-C4-C5 -109°; C6-C7-C8-C9 105°; C7-C8-C9-O10 -2°; C8-C9-O11-H20 180°", "energy_above_the_lowest_kcal_per_mol": 0.00}
{"conformer": "2", "shape": "C1-S2-C4-C5 114°; C6-C7-C8-C9 -109°; C7-C8-C9-O10 -4°; C8-C9-O11-H20 180°", "energy_above_the_lowest_kcal_per_mol": 0.06}
{"conformer": "3", "shape": "C1-S2-C4-C5 117°; C6-C7-C8-C9 139°; C7-C8-C9-O10 30°; C8-C9-O11-H20 -177°", "energy_above_the_lowest_kcal_per_mol": 0.15}
{"conformer": "4", "shape": "C1-S2-C4-C5 119°; C6-C7-C8-C9 -102°; C7-C8-C9-O10 -91°; C8-C9-O11-H20 -177°", "energy_above_the_lowest_kcal_per_mol": 0.33}
{"conformer": "5", "shape": "C1-S2-C4-C5 116°; C6-C7-C8-C9 112°; C7-C8-C9-O10 91°; C8-C9-O11-H20 177°", "energy_above_the_lowest_kcal_per_mol": 0.38}

### CC(C)(C)COC(=O)NCCl

{"conformer": "1", "shape": "C1-C2-C5-O6 -180°; C2-C5-O6-C7 -175°; C5-O6-C7-O8 1°; O6-C7-N9-C10 -166°; C7-N9-C10-Cl11 84°", "energy_above_the_lowest_kcal_per_mol": 0.00}
{"conformer": "2", "shape": "C1-C2-C5-O6 -178°; C2-C5-O6-C7 -107°; C5-O6-C7-O8 -5°; O6-C7-N9-C10 -17°; C7-N9-C10-Cl11 -75°", "energy_above_the_lowest_kcal_per_mol": 0.29}
{"conformer": "3", "shape": "C1-C2-C5-O6 -61°; C2-C5-O6-C7 175°; C5-O6-C7-O8 2°; O6-C7-N9-C10 18°; C7-N9-C10-Cl11 74°", "energy_above_the_lowest_kcal_per_mol": 0.64}
{"conformer": "4", "shape": "C1-C2-C5-O6 61°; C2-C5-O6-C7 -105°; C5-O6-C7-O8 -2°; O6-C7-N9-C10 16°; C7-N9-C10-Cl11 77°", "energy_above_the_lowest_kcal_per_mol": 1.07}

### CS[C@H](CC(C)C)[C@]12OCC[C@H]1O[C@@H](O)[C@H]2NN/C=N/O

{"conformer": "1", "shape": "C1-S2-C3-C4 -127°; S2-C3-C4-C5 71°; C3-C4-C5-C6 -173°; S2-C3-C8-O9 180°; O13-C14-O15-H41 141°", "energy_above_the_lowest_kcal_per_mol": 0.00}
{"conformer": "2", "shape": "C1-S2-C3-C4 -135°; S2-C3-C4-C5 71°; C3-C4-C5-C6 68°; S2-C3-C8-O9 -175°; O13-C14-O15-H41 -64°", "energy_above_the_lowest_kcal_per_mol": 0.03}
{"conformer": "3", "shape": "C1-S2-C3-C4 -145°; S2-C3-C4-C5 95°; C3-C4-C5-C6 -57°; S2-C3-C8-O9 -53°; O13-C14-O15-H41 124°", "energy_above_the_lowest_kcal_per_mol": 2.21}
{"conformer": "4", "shape": "C1-S2-C3-C4 50°; S2-C3-C4-C5 65°; C3-C4-C5-C6 -85°; S2-C3-C8-O9 68°; O13-C14-O15-H41 -169°; hydrogen bond O15-H···N20 1.87 Å", "energy_above_the_lowest_kcal_per_mol": 3.04}
{"conformer": "5", "shape": "C1-S2-C3-C4 -52°; S2-C3-C4-C5 176°; C3-C4-C5-C6 -67°; S2-C3-C8-O9 -34°; O13-C14-O15-H41 88°; hydrogen bond O15-H···O9 2.06 Å", "energy_above_the_lowest_kcal_per_mol": 4.11}